Relaxed molecules, calculated positions (Å). Atoms in the order of the SMILES, hydrogens last

## C/N=C(/COC)CC(C)=O

atom  x (Å)   y (Å)   z (Å)
C1    1.885   -2.199  0.215
N2    1.676   -0.938  0.917
C3    1.102   0.014   0.303
C4    0.857   1.308   1.035
O5    -0.514  1.661   0.977
C6    -1.285  0.921   1.910
C7    0.570   -0.005  -1.112
C8    -0.912  -0.364  -1.141
C9    -1.803  0.516   -1.968
O10   -1.326  -1.321  -0.527
H11   2.588   -2.076  -0.610
H12   0.946   -2.594  -0.175
H13   2.306   -2.919  0.911
H14   1.204   1.210   2.065
H15   1.399   2.120   0.547
H16   -0.975  1.155   2.931
H17   -2.320  1.217   1.769
H18   -1.193  -0.155  1.744
H19   0.719   0.972   -1.572
H20   1.094   -0.750  -1.712
H21   -1.776  1.524   -1.553
H22   -1.426  0.572   -2.990
H23   -2.818  0.134   -1.963

Double bonds: N2=C3, C8=O10

N2=C3 E: C1 and C4 on opposite sides

## CO[C@H](Cl)CCCl

atom  x (Å)   y (Å)   z (Å)
C1    1.638   -1.441  0.690
O2    1.062   -0.335  0.011
C3    -0.228  -0.555  -0.404
Cl4   -0.285  -1.733  -1.793
C5    -0.825  0.753   -0.868
C6    -0.850  1.796   0.230
Cl7   -1.911  1.291   1.583
H8    2.610   -1.115  1.045
H9    1.754   -2.287  0.014
H10   1.015   -1.732  1.539
H11   -0.825  -1.032  0.372
H12   -0.216  1.130   -1.691
H13   -1.830  0.571   -1.243
H14   -1.247  2.736   -0.137
H15   0.137   1.951   0.651

C3 [C@H]: H11, Cl4, C5 anticlockwise seen from O2